Proton affinities (computed, isolated molecules, 298.15 K, ±0.02 eV)

COc1ccnc(NC(C)=O)c1:

ion formed: atom | proton affinity (eV)
COc1cc[nH+]c(NC(C)=O)c1: N | 10.136
C[OH+]c1ccnc(NC(C)=O)c1: O | 7.937

COc1ccnc(OC(C)=O)c1:

COc1cc[nH+]c(OC(C)=O)c1: N | 10.022
C[OH+]c1ccnc(OC(C)=O)c1: O | 7.777

COc1ccnc(OC)c1:

COc1cc[nH+]c(OC)c1: N | 9.950
COc1ccnc([OH+]C)c1: O | 8.217
COc1cc([OH+]C)ccn1: O | 7.856

COc1ccnc(S)c1:

COc1cc[nH+]c(S)c1: N | 9.819
COc1ccnc([SH2+])c1: S | 8.252
C[OH+]c1ccnc(S)c1: O | 7.712

COc1ccnc(SC)c1:

COc1cc[nH+]c(SC)c1: N | 9.977
COc1ccnc([SH+]C)c1: S | 8.777
C[OH+]c1ccnc(SC)c1: O | 7.831

COc1ccnc([N+](=O)[O-])c1:

COc1cc[nH+]c([N+](=O)[O-])c1: N | 9.387
C[OH+]c1ccnc([N+](=O)[O-])c1: O | 7.265

COc1ccncc1:

COc1cc[nH+]cc1: N | 9.963
C[OH+]c1ccncc1: O | 7.713

CS(=O)(=O)c1cc(C(F)(F)F)ccn1:

CS(=O)(=O)c1cc(C(F)(F)F)cc[nH+]1: N | 9.007
CS(=O)(=[OH+])c1cc(C(F)(F)F)ccn1: O | 8.455